Relaxed molecules, computed positions (Å). Atoms in the order of the SMILES, hydrogens last

atom	x (Å)	y (Å)	z (Å)
C1	1.811	-3.045	2.955
C2	1.193	-2.042	2.023
C3	0.859	-2.389	0.717
C4	0.257	-1.470	-0.135
C5	-0.027	-0.175	0.300
C6	-0.663	0.773	-0.601
C7	-1.085	2.050	-0.512
C8	-1.598	2.092	-1.935
C9	-0.875	3.037	-2.846
F10	-1.278	2.855	-4.134
F11	-1.172	4.325	-2.518
C12	-1.117	0.612	-2.040
C13	0.313	0.177	1.610
C14	0.913	-0.743	2.454
H15	2.395	-3.782	2.407
H16	1.039	-3.582	3.511
H17	2.462	-2.560	3.680
H18	1.073	-3.389	0.360
H19	0.004	-1.760	-1.147
H20	-1.078	2.795	0.270
H21	-2.671	2.239	-2.060
H22	0.210	2.924	-2.811
H23	-0.328	0.440	-2.772
H24	-1.919	-0.106	-2.204
H25	0.107	1.179	1.963
H26	1.172	-0.452	3.465

Bonds of each atom but hydrogen, with their lengths:
C1: C2 1.502, H15 1.088, H16 1.092, H17 1.088
C2: C1 1.502, C3 1.392, C14 1.397
C3: C2 1.392, C4 1.390, H18 1.083
C4: C3 1.390, C5 1.395, H19 1.083
C5: C4 1.395, C6 1.454, C13 1.398
C6: C5 1.454, C7 1.348, C12 1.517
C7: C6 1.348, C8 1.513, H20 1.080
C8: C7 1.513, C9 1.499, C12 1.560, H21 1.090
C9: C8 1.499, F10 1.362, F11 1.362, H22 1.091
F10: C9 1.362
F11: C9 1.362
C12: C6 1.517, C8 1.560, H23 1.090, H24 1.089
C13: C5 1.398, C14 1.385, H25 1.082
C14: C2 1.397, C13 1.385, H26 1.083

Double bond: C6=C7
Aromatic bonds: C2:C3, C2:C14, C3:C4, C4:C5, C5:C13, C13:C14

C8 [C@@H]: H21, C9, C12 clockwise seen from C7

SMILES: Cc1ccc(C2=C[C@@H](C(F)F)C2)cc1

---

atom	x (Å)	y (Å)	z (Å)
C1	-0.426	0.513	-2.742
S2	-0.760	0.933	-1.034
N3	-0.331	-0.611	-0.356
C4	-0.877	-0.751	1.001
C5	0.078	0.032	1.911
C6	1.350	0.105	1.057
O7	1.079	-0.685	-0.114
H8	-1.050	-0.322	-3.047
H9	0.625	0.268	-2.867
H10	-0.666	1.394	-3.334
H11	-1.904	-0.399	1.023
H12	-0.852	-1.813	1.236
H13	-0.303	1.028	2.124
H14	0.241	-0.483	2.854
H15	2.223	-0.340	1.526
H16	1.573	1.130	0.761

Bonds of each atom but hydrogen, with their lengths:
C1: S2 1.790, H8 1.086, H9 1.086, H10 1.088
S2: C1 1.790, N3 1.740
N3: S2 1.740, C4 1.469, O7 1.433
C4: N3 1.469, C5 1.534, H11 1.086, H12 1.088
C5: C4 1.534, C6 1.534, H13 1.087, H14 1.087
C6: C5 1.534, O7 1.438, H15 1.086, H16 1.090
O7: N3 1.433, C6 1.438

SMILES: CSN1CCCO1

---

atom	x (Å)	y (Å)	z (Å)
C1	-0.213	1.469	2.724
C2	-0.166	0.974	1.312
C3	0.039	-0.312	1.001
C4	0.148	-0.898	-0.346
C5	-0.472	-2.118	-0.625
C6	-0.357	-2.665	-1.894
N7	0.333	-2.098	-2.889
C8	0.941	-0.944	-2.613
C9	0.887	-0.313	-1.374
C10	-0.383	2.010	0.251
F11	-1.361	2.871	0.641
F12	0.747	2.761	0.086
H13	-1.188	1.894	2.957
H14	0.527	2.256	2.873
H15	-0.004	0.659	3.419
H16	0.122	-1.017	1.820
H17	-1.046	-2.629	0.135
H18	-0.839	-3.605	-2.127
H19	1.508	-0.499	-3.421
H20	1.437	0.603	-1.212
H21	-0.662	1.604	-0.717

Bonds of each atom but hydrogen, with their lengths:
C1: C2 1.497, H13 1.089, H14 1.090, H15 1.088
C2: C1 1.497, C3 1.339, C10 1.499
C3: C2 1.339, C4 1.473, H16 1.084
C4: C3 1.473, C5 1.397, C9 1.395
C5: C4 1.397, C6 1.387, H17 1.081
C6: C5 1.387, N7 1.337, H18 1.082
N7: C6 1.337, C8 1.333
C8: N7 1.333, C9 1.391, H19 1.083
C9: C4 1.395, C8 1.391, H20 1.081
C10: C2 1.499, F11 1.360, F12 1.367, H21 1.086
F11: C10 1.360
F12: C10 1.367

Double bond: C2=C3
Aromatic bonds: C4:C5, C4:C9, C5:C6, C6:N7, N7:C8, C8:C9

C2=C3 Z: C10 and C4 on the same side

SMILES: C/C(=C/c1ccncc1)C(F)F

---

atom	x (Å)	y (Å)	z (Å)
C1	-1.010	0.701	3.306
N2	0.092	0.247	2.479
C3	0.184	0.575	1.253
C4	1.310	0.069	0.410
Si5	0.791	-1.298	-0.791
C6	-0.035	-2.659	0.177
C7	2.334	-1.923	-1.636
C8	-0.392	-0.611	-2.066
C9	-0.853	1.415	0.537
O10	-2.043	1.234	0.591
O11	-0.279	2.378	-0.196
C12	-1.203	3.189	-0.936
H13	-1.708	-0.125	3.438
H14	-1.565	1.552	2.911
H15	-0.609	0.952	4.286
H16	1.746	0.887	-0.168
H17	2.071	-0.336	1.077
H18	-0.941	-2.294	0.664
H19	-0.312	-3.490	-0.472
H20	0.625	-3.044	0.956
H21	2.094	-2.720	-2.340
H22	2.829	-1.125	-2.193
H23	3.046	-2.319	-0.913
H24	0.047	0.235	-2.597
H25	-0.638	-1.376	-2.805
H26	-1.329	-0.281	-1.615
H27	-0.596	3.925	-1.449
H28	-1.750	2.575	-1.648
H29	-1.907	3.668	-0.262

Bonds of each atom but hydrogen, with their lengths:
C1: N2 1.451, H13 1.089, H14 1.090, H15 1.088
N2: C1 1.451, C3 1.272
C3: N2 1.272, C4 1.495, C9 1.514
C4: C3 1.495, Si5 1.892, H16 1.092, H17 1.090
Si5: C4 1.892, C6 1.863, C7 1.867, C8 1.870
C6: Si5 1.863, H18 1.091, H19 1.090, H20 1.091
C7: Si5 1.867, H21 1.090, H22 1.092, H23 1.089
C8: Si5 1.870, H24 1.091, H25 1.092, H26 1.091
C9: C3 1.514, O10 1.205, O11 1.339
O10: C9 1.205
O11: C9 1.339, C12 1.435
C12: O11 1.435, H27 1.083, H28 1.088, H29 1.086

Double bonds: N2=C3, C9=O10

N2=C3 E: C1 and C4 on opposite sides

SMILES: C/N=C(/C[Si](C)(C)C)C(=O)OC

---

atom	x (Å)	y (Å)	z (Å)
C1	-3.248	-0.174	-1.013
C2	-3.050	-0.797	0.000
C3	-2.728	-1.518	1.229
C4	-1.606	-0.830	2.018
C5	-1.250	-1.656	3.215
C6	-1.437	-1.256	4.471
N7	-0.455	-0.689	1.134
C8	0.672	-0.063	1.627
C9	1.639	0.567	0.928
C10	1.710	0.755	-0.517
C11	2.417	1.859	-1.022
C12	2.512	2.098	-2.381
C13	1.900	1.211	-3.256
N14	1.995	1.453	-4.696
O15	2.633	2.427	-5.068
O16	1.430	0.666	-5.443
C17	1.218	0.093	-2.804
C18	1.129	-0.132	-1.437
H19	-3.445	0.370	-1.905
H20	-3.612	-1.587	1.863
H21	-2.416	-2.534	0.983
H22	-1.971	0.148	2.355
H23	-0.830	-2.633	3.003
H24	-1.192	-1.893	5.308
H25	-1.843	-0.277	4.692
H26	-0.727	-0.389	0.206
H27	0.766	-0.115	2.705
H28	2.428	1.021	1.510
H29	2.887	2.543	-0.328
H30	3.046	2.950	-2.772
H31	0.781	-0.587	-3.517
H32	0.645	-1.032	-1.090

Bonds of each atom but hydrogen, with their lengths:
C1: C2 1.206, H19 1.063
C2: C1 1.206, C3 1.461
C3: C2 1.461, C4 1.535, H20 1.090, H21 1.091
C4: C3 1.535, C5 1.497, N7 1.458, H22 1.097
C5: C4 1.497, C6 1.331, H23 1.084
C6: C5 1.331, H24 1.080, H25 1.083
N7: C4 1.458, C8 1.380, H26 1.013
C8: N7 1.380, C9 1.349, H27 1.083
C9: C8 1.349, C10 1.459, H28 1.080
C10: C9 1.459, C11 1.405, C18 1.404
C11: C10 1.405, C12 1.383, H29 1.082
C12: C11 1.383, C13 1.388, H30 1.079
C13: C12 1.388, N14 1.463, C17 1.385
N14: C13 1.463, O15 1.222, O16 1.223
O15: N14 1.222
O16: N14 1.223
C17: C13 1.385, C18 1.388, H31 1.078
C18: C10 1.404, C17 1.388, H32 1.079

Double bonds: C5=C6, C8=C9, N14=O15
Triple bond: C1#C2
Aromatic bonds: C10:C11, C10:C18, C11:C12, C12:C13, C13:C17, C17:C18

C4 [C@@H]: H22, C5, N7 clockwise seen from C3
C8=C9 Z: N7 and C10 on the same side

SMILES: C#CC[C@@H](C=C)N/C=C\c1ccc([N+](=O)[O-])cc1

---

atom	x (Å)	y (Å)	z (Å)
C1	0.899	3.951	0.440
C2	1.678	2.957	-0.362
O3	2.742	3.139	-0.884
O4	1.004	1.773	-0.435
C5	1.626	0.788	-1.210
O6	1.231	0.735	-2.553
C7	0.795	-0.317	-1.660
C8	-0.678	-0.390	-1.360
C9	-0.938	-1.271	-0.167
C10	-1.535	-2.521	-0.311
C11	-1.757	-3.337	0.795
C12	-1.376	-2.910	2.061
C13	-0.776	-1.664	2.216
C14	-0.557	-0.852	1.110
H15	-0.012	4.204	-0.099
H16	1.497	4.842	0.592
H17	0.609	3.517	1.394
H18	2.687	0.703	-1.024
H19	1.284	-1.268	-1.840
H20	-1.189	-0.789	-2.237
H21	-1.051	0.617	-1.187
H22	-1.836	-2.856	-1.295
H23	-2.226	-4.302	0.666
H24	-1.549	-3.540	2.922
H25	-0.479	-1.326	3.199
H26	-0.093	0.118	1.231

Bonds of each atom but hydrogen, with their lengths:
C1: C2 1.496, H15 1.088, H16 1.084, H17 1.087
C2: C1 1.496, O3 1.199, O4 1.364
O3: C2 1.199
O4: C2 1.364, C5 1.399
C5: O4 1.399, O6 1.401, C7 1.454, H18 1.081
O6: C5 1.401, C7 1.447
C7: C5 1.454, O6 1.447, C8 1.505, H19 1.084
C8: C7 1.505, C9 1.506, H20 1.091, H21 1.088
C9: C8 1.506, C10 1.393, C14 1.397
C10: C9 1.393, C11 1.392, H22 1.082
C11: C10 1.392, C12 1.389, H23 1.081
C12: C11 1.389, C13 1.392, H24 1.081
C13: C12 1.392, C14 1.389, H25 1.081
C14: C9 1.397, C13 1.389, H26 1.082

Double bond: C2=O3
Aromatic bonds: C9:C10, C9:C14, C10:C11, C11:C12, C12:C13, C13:C14

SMILES: CC(=O)O[C@@H]1O[C@@H]1Cc1ccccc1

---

atom	x (Å)	y (Å)	z (Å)
C1	1.476	1.768	-0.563
N2	0.752	0.722	-1.247
C3	1.391	-0.269	-1.911
O4	0.853	-1.260	-2.369
C5	-0.670	0.574	-0.976
C6	-0.941	-0.138	0.317
C7	-0.858	-1.482	0.556
C8	-1.127	-1.817	1.910
C9	-1.409	-0.721	2.676
S10	-1.347	0.717	1.752
H11	2.528	1.714	-0.836
H12	1.389	1.662	0.520
H13	1.092	2.747	-0.850
H14	2.470	-0.082	-2.013
H15	-1.120	1.565	-0.973
H16	-1.092	0.000	-1.797
H17	-0.605	-2.192	-0.219
H18	-1.120	-2.823	2.299
H19	-1.658	-0.685	3.722

Bonds of each atom but hydrogen, with their lengths:
C1: N2 1.444, H11 1.088, H12 1.092, H13 1.090
N2: C1 1.444, C3 1.353, C5 1.455
C3: N2 1.353, O4 1.217, H14 1.100
O4: C3 1.217
C5: N2 1.455, C6 1.501, H15 1.088, H16 1.087
C6: C5 1.501, C7 1.368, S10 1.719
C7: C6 1.368, C8 1.421, H17 1.081
C8: C7 1.421, C9 1.367, H18 1.079
C9: C8 1.367, S10 1.710, H19 1.076
S10: C6 1.719, C9 1.710

Double bond: C3=O4
Aromatic bonds: C6:C7, C6:S10, C7:C8, C8:C9, C9:S10

SMILES: CN(C=O)Cc1cccs1

---

atom	x (Å)	y (Å)	z (Å)
C1	1.336	2.908	-1.259
C2	1.364	1.949	-0.530
C3	1.367	0.771	0.337
C4	0.267	-0.181	-0.072
C5	0.411	-1.372	-0.660
N6	1.662	-2.023	-1.006
O7	2.722	-1.416	-0.940
O8	1.554	-3.190	-1.365
C9	-1.097	0.313	0.240
C10	-1.684	0.020	1.601
C11	-2.294	-0.578	0.364
H12	1.329	3.753	-1.901
H13	2.339	0.295	0.303
H14	1.164	1.087	1.362
H15	-0.420	-1.999	-0.933
H16	-1.277	1.314	-0.131
H17	-1.126	-0.646	2.241
H18	-2.209	0.817	2.106
H19	-2.169	-1.639	0.222
H20	-3.236	-0.184	0.019

Bonds of each atom but hydrogen, with their lengths:
C1: C2 1.205, H12 1.061
C2: C1 1.205, C3 1.463
C3: C2 1.463, C4 1.511, H13 1.083, H14 1.092
C4: C3 1.511, C5 1.336, C9 1.484
C5: C4 1.336, N6 1.452, H15 1.076
N6: C5 1.452, O7 1.223, O8 1.226
O7: N6 1.223
O8: N6 1.226
C9: C4 1.484, C10 1.511, C11 1.497, H16 1.083
C10: C9 1.511, C11 1.503, H17 1.079, H18 1.080
C11: C9 1.497, C10 1.503, H19 1.078, H20 1.078

Double bonds: C4=C5, N6=O7
Triple bond: C1#C2

C4=C5 E: C9 and N6 on opposite sides

SMILES: C#CC/C(=C\[N+](=O)[O-])C1CC1